Calculated conformers of C=C(C)[C@@H]1C(=O)NC(=O)[C@@H]1OC(C)=O (isolated molecules, atoms numbered as in the SMILES, hydrogens last, from a machine-learned potential, ±0.004 eV)

| conformer | shape | energy above the lowest (eV) |
| --- | --- | --- |
| 1 | C1-C2-C4-C5 -133°; C8-C10-O11-C12 164°; C10-O11-C12-C13 176° | 0.000 |
| 2 | C1-C2-C4-C5 85°; C8-C10-O11-C12 175°; C10-O11-C12-C13 178° | 0.063 |
| 3 | C1-C2-C4-C5 16°; C8-C10-O11-C12 -50°; C10-O11-C12-C13 -179° | 0.083 |
| 4 | C1-C2-C4-C5 37°; C8-C10-O11-C12 157°; C10-O11-C12-C13 176° | 0.085 |